Calculated isomers (gas phase, 298.15 K, ±0.2 kcal/mol)

C6H12O3:

{"isomer": "CO/C=C/OCCOC", "delta_h_relative_to_the_lowest_isomer_listed_kcal_per_mol": 0.2}
{"isomer": "CO/C=C\\OCCOC", "delta_h_relative_to_the_lowest_isomer_listed_kcal_per_mol": 0.0}

C13H16O2:

{"isomer": "CC#C[C@@H](O)[C@H](O)Cc1ccc(C)cc1", "delta_h_relative_to_the_lowest_isomer_listed_kcal_per_mol": 0.3}
{"isomer": "CC#C[C@@H](O)[C@@H](O)Cc1ccc(C)cc1", "delta_h_relative_to_the_lowest_isomer_listed_kcal_per_mol": 0.0}